Proton affinity by substituent, computed (gas phase, 298.15 K, ±3 kJ/mol):

substituent: molecule, product, proton affinity (kJ/mol)
methoxycarbonyl: COC(=O)CC(=O)c1cccc(C2CC2)c1, COC(=O)CC(=[OH+])c1cccc(C2CC2)c1, 913
carbamoyl: NC(=O)CC(=O)c1cccc(C2CC2)c1, NC(=O)CC(=[OH+])c1cccc(C2CC2)c1, 920
methoxy: COCC(=O)c1cccc(C2CC2)c1, COCC(=[OH+])c1cccc(C2CC2)c1, 903
mercapto: O=C(CS)c1cccc(C2CC2)c1, [OH+]=C(CS)c1cccc(C2CC2)c1, 885
cyano: N#CCC(=O)c1cccc(C2CC2)c1, N#CCC(=[OH+])c1cccc(C2CC2)c1, 836
hydroxy: O=C(CO)c1cccc(C2CC2)c1, OCC(=[OH+])c1cccc(C2CC2)c1, 877
methyl: CCC(=O)c1cccc(C2CC2)c1, CCC(=[OH+])c1cccc(C2CC2)c1, 878
chloro: O=C(CCl)c1cccc(C2CC2)c1, [OH+]=C(CCl)c1cccc(C2CC2)c1, 866
acetoxy: CC(=O)OCC(=O)c1cccc(C2CC2)c1, CC(=O)OCC(=[OH+])c1cccc(C2CC2)c1, 890
amino: NCC(=O)c1cccc(C2CC2)c1, NCC(=[OH+])c1cccc(C2CC2)c1, 921
phenyl: O=C(Cc1ccccc1)c1cccc(C2CC2)c1, [OH+]=C(Cc1ccccc1)c1cccc(C2CC2)c1, 902
vinyl: C=CCC(=O)c1cccc(C2CC2)c1, C=CCC(=[OH+])c1cccc(C2CC2)c1, 891
acetyl: CC(=O)CC(=O)c1cccc(C2CC2)c1, CC(=O)CC(=[OH+])c1cccc(C2CC2)c1, 911
tert-butyl: CC(C)(C)CC(=O)c1cccc(C2CC2)c1, CC(C)(C)CC(=[OH+])c1cccc(C2CC2)c1, 891
hydroxymethyl: O=C(CCO)c1cccc(C2CC2)c1, OCCC(=[OH+])c1cccc(C2CC2)c1, 904
H: CC(=O)c1cccc(C2CC2)c1, CC(=[OH+])c1cccc(C2CC2)c1, 870
nitro: O=C(C[N+](=O)[O-])c1cccc(C2CC2)c1, O=[N+]([O-])CC(=[OH+])c1cccc(C2CC2)c1, 849
methylsulfonyl: CS(=O)(=O)CC(=O)c1cccc(C2CC2)c1, CS(=O)(=O)CC(=[OH+])c1cccc(C2CC2)c1, 873
fluoro: O=C(CF)c1cccc(C2CC2)c1, [OH+]=C(CF)c1cccc(C2CC2)c1, 866
methylthio: CSCC(=O)c1cccc(C2CC2)c1, CSCC(=[OH+])c1cccc(C2CC2)c1, 870